Heats of reaction, calculated (isolated molecules, 298.15 K, machine-learned potential, ±3 kJ/mol)

reaction,type,heat of reaction (kJ/mol)
COC(=O)CCC(C)C + C → CC + CCCCC(=O)OC,exchange of groups with methane,16
COC(=O)CCC(C)C + ClCl → COC(=O)C(Cl)CC(C)C + Cl,chlorination of a saturated carbon,-111
COC(=O)CCC(C)C + O → CC(C)CCC(=O)O + CO,hydrolysis of the C(=O)-O bond,20
COC(=O)CCC(C)C + ClCl → COC(=O)CCC(C)CCl + Cl,chlorination of a saturated carbon,-123
COC(=O)CCC(C)C#N + ClCl → CC(C#N)CCC(=O)OCCl + Cl,chlorination of a saturated carbon,-112
COC(=O)CCC(C)C#N + ClCl → COC(=O)CCC(C#N)CCl + Cl,chlorination of a saturated carbon,-110
COC(=O)CCC(C)C#N + C → CCC#N + CCCC(=O)OC,exchange of groups with methane,21
COC(=O)CCC(C)C#N + O → CC(C#N)CCC(=O)O + CO,hydrolysis of the C(=O)-O bond,21